**Bond dissociation enthalpy by substituent (computed, gas phase, 298.15 K, ±0.5 kcal/mol)**

substituent: molecule | product | bond dissociation enthalpy (kcal/mol)
phenyl: O=C(CO)OCc1ccccc1 | [O]C(=O)CO + [CH2]c1ccccc1 | 79.8
nitro: O=C(CO)OC[N+](=O)[O-] | [O]C(=O)CO + [CH2][N+](=O)[O-] | 89.6
vinyl: C=CCOC(=O)CO | [CH2]C=C + [O]C(=O)CO | 77.2
H: COC(=O)CO | [CH3] + [O]C(=O)CO | 90.9
methylsulfonyl: CS(=O)(=O)COC(=O)CO | [CH2]S(C)(=O)=O + [O]C(=O)CO | 89.6
difluoromethyl: O=C(CO)OCC(F)F | [O]C(=O)CO + [CH2]C(F)F | 91.3
acetamido: CC(=O)NCOC(=O)CO | [CH2]NC(C)=O + [O]C(=O)CO | 89.6
bromo: O=C(CO)OCBr | [O]C(=O)CO + [CH2]Br | 89.2
cyano: N#CCOC(=O)CO | [CH2]C#N + [O]C(=O)CO | 78.7
methylthio: CSCOC(=O)CO | [CH2]SC + [O]C(=O)CO | 84.0
ethyl: CCCOC(=O)CO | [CH2]CC + [O]C(=O)CO | 93.2
tert-butyl: CC(C)(C)COC(=O)CO | [CH2]C(C)(C)C + [O]C(=O)CO | 94.1
isopropyl: CC(C)COC(=O)CO | [CH2]C(C)C + [O]C(=O)CO | 93.5
benzyl: O=C(CO)OCCc1ccccc1 | [O]C(=O)CO + [CH2]Cc1ccccc1 | 93.7
hydroxy: O=C(CO)OCO | [O]C(=O)CO + [CH2]O | 95.8
acetyl: CC(=O)COC(=O)CO | [CH2]C(C)=O + [O]C(=O)CO | 85.1
carboxy: O=C(O)COC(=O)CO | [CH2]C(=O)O + [O]C(=O)CO | 85.7
methoxy: COCOC(=O)CO | [CH2]OC + [O]C(=O)CO | 92.8
trifluoromethyl: O=C(CO)OCC(F)(F)F | [O]C(=O)CO + [CH2]C(F)(F)F | 90.2
aminomethyl: NCCOC(=O)CO | [CH2]CN + [O]C(=O)CO | 93.7
4-methylphenyl: Cc1ccc(COC(=O)CO)cc1 | [CH2]c1ccc(C)cc1 + [O]C(=O)CO | 79.9
amino: NCOC(=O)CO | [CH2]N + [O]C(=O)CO | 90.6
hydroxymethyl: O=C(CO)OCCO | [O]C(=O)CO + [CH2]CO | 93.3
methyl: CCOC(=O)CO | [CH2]C + [O]C(=O)CO | 92.9
carbamoyl: NC(=O)COC(=O)CO | [CH2]C(N)=O + [O]C(=O)CO | 87.5
acetoxy: CC(=O)OCOC(=O)CO | [CH2]OC(C)=O + [O]C(=O)CO | 92.9
ethynyl: C#CCOC(=O)CO | C#C[CH2] + [O]C(=O)CO | 77.4
chloro: O=C(CO)OCCl | [O]C(=O)CO + [CH2]Cl | 88.7
fluoro: O=C(CO)OCF | [O]C(=O)CO + [CH2]F | 96.5
dimethylamino: CN(C)COC(=O)CO | [CH2]N(C)C + [O]C(=O)CO | 88.8
cyclobutyl: O=C(CO)OCC1CCC1 | [O]C(=O)CO + [CH2]C1CCC1 | 92.1
methoxycarbonyl: COC(=O)COC(=O)CO | [CH2]C(=O)OC + [O]C(=O)CO | 86.2
cyclopropyl: O=C(CO)OCC1CC1 | [O]C(=O)CO + [CH2]C1CC1 | 90.5
mercapto: O=C(CO)OCS | [O]C(=O)CO + [CH2]S | 86.0
formyl: O=CCOC(=O)CO | [CH2]C=O + [O]C(=O)CO | 82.9